Computed tautomeric equilibria (gas phase, 298.15 K, from a machine-learned potential, ±0.6 kcal/mol)

tautomer A,tautomer B,ΔH (A to B) (kcal/mol),ΔG (A to B) (kcal/mol)
CC(C)C1CC(CO)OC1=O,CC(C)C1=C(O)OC(CO)C1,24.4,23.6
CC(C)C1CC(Cc2ccccc2)OC1=O,CC(C)C1=C(O)OC(Cc2ccccc2)C1,24.5,23.8